Computed conformers (gas phase, atoms numbered as in the SMILES, hydrogens last, machine-learned potential, ±0.1 kcal/mol)

N#C[C@@H]1[C@@H](NN)C[C@H]2NCC[C@@]12Oc1cccnc1:

conformer: shape, relative energy (kcal/mol)
1: C3-C4-N5-N6 -69°; C4-N5-N6-H23 160°; C11-C12-O13-C14 67°; C12-O13-C14-C15 175°, 0.00
2: C3-C4-N5-N6 -69°; C4-N5-N6-H23 161°; C11-C12-O13-C14 65°; C12-O13-C14-C15 -1°, 0.33
3: C3-C4-N5-N6 -81°; C4-N5-N6-H23 -30°; C11-C12-O13-C14 -52°; C12-O13-C14-C15 -91°, 2.26
4: C3-C4-N5-N6 -81°; C4-N5-N6-H23 86°; C11-C12-O13-C14 -8°; C12-O13-C14-C15 100°, 2.60

N#C[C@@H]1[C@@H](O)[C@@H](CCO)CCN1/C=N/c1sncc1C=O:

1: C3-C4-O5-H24 60°; C4-C6-C7-C8 -58°; C6-C7-C8-O9 74°; C7-C8-O9-H30 75°; C11-N12-C13-N14 163°; hydrogen bond O5-H···O9 1.78 Å; hydrogen bond O9-H···O21 1.91 Å, 0.00
2: C3-C4-O5-H24 52°; C4-C6-C7-C8 -67°; C6-C7-C8-O9 -64°; C7-C8-O9-H30 80°; C11-N12-C13-N14 -163°, 2.84
3: C3-C4-O5-H24 51°; C4-C6-C7-C8 -86°; C6-C7-C8-O9 61°; C7-C8-O9-H30 -178°; C11-N12-C13-N14 -169°, 3.33
4: C3-C4-O5-H24 -177°; C4-C6-C7-C8 -155°; C6-C7-C8-O9 -65°; C7-C8-O9-H30 -177°; C11-N12-C13-N14 -179°, 3.56
5: C3-C4-O5-H24 64°; C4-C6-C7-C8 -57°; C6-C7-C8-O9 -175°; C7-C8-O9-H30 64°; C11-N12-C13-N14 10°, 4.80